## Calculated bond dissociation enthalpies (gas phase, 298.15 K, some bonds left out, from a machine-learned potential, ±2 kJ/mol)

### C#Cc1nc(-c2ccccc2)co1

bond: radicals formed, bond dissociation enthalpy (kJ/mol)
C-C: [C]#C + [c]1nc(-c2ccccc2)co1, 600
C-H: [C]#Cc1nc(-c2ccccc2)co1 + [H], 546
C-C: C#Cc1n[c]co1 + [c]1ccccc1, 528
C-H: C#Cc1nc(-c2ccccc2)[c]o1 + [H], 506
C-H: C#Cc1nc(-c2cc[c]cc2)co1 + [H], 473
C-H: C#Cc1nc(-c2c[c]ccc2)co1 + [H], 472
C-H: C#Cc1nc(-c2[c]cccc2)co1 + [H], 470

### C#Cc1nc(C#N)co1

C-C: [C]#C + N#Cc1co[c]n1, 603
C-C: C#Cc1n[c]co1 + [C]#N, 571
C-H: [C]#Cc1nc(C#N)co1 + [H], 564
C-H: C#Cc1nc(C#N)[c]o1 + [H], 513

### C#Cc1nc(C(=O)O)co1

C-C: [C]#C + O=C(O)c1co[c]n1, 604
C-H: C#Cc1nc(C(=O)O)[c]o1 + [H], 516
O-H: C#Cc1nc(C([O])=O)co1 + [H], 466
C-C: C#Cc1n[c]co1 + O=[C]O, 466
C-O: C#Cc1nc([C]=O)co1 + [OH], 462